Electron affinities of radicals, computed (isolated molecules, 298.15 K, machine-learned potential, ±2 kJ/mol)

| radical | anion | electron affinity (kJ/mol) |
| --- | --- | --- |
| C=C(C[NH])COC=CCN | C=C(C[NH-])COC=CCN | 108 |
| C=C(CN)COC=CC[NH] | C=C(CN)COC=CC[NH-] | 88 |
| [CH2]S(=O)(=O)COC(=O)CC(N)=O | [CH2-]S(=O)(=O)COC(=O)CC(N)=O | 292 |
| CS(=O)(=O)[CH]OC(=O)CC(N)=O | CS(=O)(=O)[CH-]OC(=O)CC(N)=O | 257 |
| CS(=O)(=O)COC(=O)[CH]C(N)=O | CS(=O)(=O)COC(=O)[CH-]C(N)=O | 331 |
| CS(=O)(=O)COC(=O)CC([NH])=O | CS(=O)(=O)COC(=O)CC([NH-])=O | 356 |
| N#C[CH]C(=O)C=CCBr | N#C[CH-]C(=O)C=CCBr | 309 |